# Bonds broken and formed, calculated (isolated molecules, 298.15 K, bond dissociation enthalpies in kJ/mol, ±2 kJ/mol)

C=C(C)C(O)C(O)CBr + ClCl (chlorine) -> OC(Cl)C(O)CBr + C=C(C)Cl; broken C-C in C=C(C)C(O)C(O)CBr 396.3, Cl-Cl in ClCl (chlorine) 242.0; formed C-Cl in OC(Cl)C(O)CBr 342.4, C-Cl in C=C(C)Cl 393.3; ΔH 638.3 - 735.7 = -97.4 kJ/mol

FCCOc1ccn[nH]1 + CCl (chloromethane) -> CCF + ClCOc1ccn[nH]1; broken C-C in FCCOc1ccn[nH]1 377.1, C-Cl in CCl (chloromethane) 349.7; formed C-C in CCF 388.2, C-Cl in ClCOc1ccn[nH]1 346.2; ΔH 726.8 - 734.4 = -7.6 kJ/mol